Enthalpies of homolysis, calculated (isolated molecules, 298.15 K, ±0.4 kcal/mol)

OCC(=NO)C(F)(F)F:

| bond | radicals formed | enthalpy of homolysis (kcal/mol) |
| --- | --- | --- |
| C-F | OCC(=NO)[C](F)F + [F] | 115.0 |
| O-H | [O]CC(=NO)C(F)(F)F + [H] | 107.5 |
| C-C | OC[C]=NO + F[C](F)F | 99.6 |
| C-C | [CH2]O + ON=[C]C(F)(F)F | 95.8 |
| O-H | [O]N=C(CO)C(F)(F)F + [H] | 84.9 |
| C-O | [OH] + [CH2]C(=NO)C(F)(F)F | 79.6 |
| C-H | O[CH]C(=NO)C(F)(F)F + [H] | 77.8 |
| N-O | [N]=C(CO)C(F)(F)F + [OH] | 64.8 |

OCC(O)=NO:

| bond | radicals formed | enthalpy of homolysis (kcal/mol) |
| --- | --- | --- |
| C-O | OC[C]=NO + [OH] | 113.1 |
| O-H | [O]CC(O)=NO + [H] | 107.4 |
| C-C | [CH2]O + O[C]=NO | 103.6 |
| O-H | [O]N=C(O)CO + [H] | 91.8 |
| O-H | [O]C(CO)=NO + [H] | 87.4 |
| C-H | O[CH]C(O)=NO + [H] | 84.0 |
| C-O | [OH] + [CH2]C(O)=NO | 83.1 |
| N-O | [N]=C(O)CO + [OH] | 67.7 |

ON=C(Cl)CS:

| bond | radicals formed | enthalpy of homolysis (kcal/mol) |
| --- | --- | --- |
| C-C | ON=[C]Cl + [CH2]S | 93.4 |
| C-Cl | ON=[C]CS + [Cl] | 91.0 |
| S-H | ON=C(Cl)C[S] + [H] | 87.7 |
| O-H | [O]N=C(Cl)CS + [H] | 87.4 |
| C-H | ON=C(Cl)[CH]S + [H] | 83.0 |
| N-O | [OH] + [N]=C(Cl)CS | 63.4 |
| C-S | [CH2]C(Cl)=NO + [SH] | 62.1 |

ON=C(F)CCl:

| bond | radicals formed | enthalpy of homolysis (kcal/mol) |
| --- | --- | --- |
| C-F | ON=[C]CCl + [F] | 121.0 |
| C-C | ON=[C]F + [CH2]Cl | 100.1 |
| O-H | [O]N=C(F)CCl + [H] | 89.1 |
| C-H | ON=C(F)[CH]Cl + [H] | 88.1 |
| C-Cl | [CH2]C(F)=NO + [Cl] | 69.0 |
| N-O | [OH] + [N]=C(F)CCl | 65.8 |

ON=C(O)CC1CO1:

| bond | radicals formed | enthalpy of homolysis (kcal/mol) |
| --- | --- | --- |
| C-O | ON=[C]CC1CO1 + [OH] | 112.5 |
| C-C | O[C]=NO + [CH2]C1CO1 | 105.0 |
| C-H | ON=C(O)CC1[CH]O1 + [H] | 104.1 |
| C-H | ON=C(O)C[C]1CO1 + [H] | 103.5 |
| O-H | [O]N=C(O)CC1CO1 + [H] | 91.3 |
| C-H | ON=C(O)[CH]C1CO1 + [H] | 88.6 |
| C-C | [CH2]C(O)=NO + [CH]1CO1 | 85.8 |
| O-H | [O]C(CC1CO1)=NO + [H] | 84.2 |
| N-O | [OH] + [N]=C(O)CC1CO1 | 67.3 |

ON=C(O)CCF:

| bond | radicals formed | enthalpy of homolysis (kcal/mol) |
| --- | --- | --- |
| C-F | [CH2]CC(O)=NO + [F] | 112.8 |
| C-O | ON=[C]CCF + [OH] | 112.3 |
| C-C | O[C]=NO + [CH2]CF | 107.9 |
| C-H | ON=C(O)C[CH]F + [H] | 100.3 |
| O-H | [O]N=C(O)CCF + [H] | 91.5 |
| C-H | ON=C(O)[CH]CF + [H] | 91.1 |
| O-H | [O]C(CCF)=NO + [H] | 89.5 |
| C-C | [CH2]C(O)=NO + [CH2]F | 81.5 |
| N-O | [OH] + [N]=C(O)CCF | 67.5 |